Computed vibrations (gas phase, harmonic)

CO[C@@]12CCCC[C@@H]1C[C@@H](S(=O)(=O)N[C@H]1CCCCNCC1)S2, C16H30N2O3S2

Frequencies (harmonic, cm-1): 12, 21, 28, 42, 72, 87, 98, 122, 135, 139, 168, 174, 193, 201, 216, 223, 256, 266, 282, 294, 310, 330, 339, 357, 363, 391, 423, 434, 445, 452, 459, 474, 510, 515, 531, 537, 567, 574, 580, 604, 656, 698, 714, 744, 791, 798, 839, 842, 848, 852, 874, 885, 900, 923, 933, 938, 961, 984, 994, 1004, 1013, 1030, 1050, 1070, 1074, 1081, 1087, 1096, 1120, 1133, 1136, 1146, 1154, 1168, 1170, 1181, 1183, 1191, 1207, 1210, 1215, 1241, 1242, 1246, 1257, 1275, 1287, 1289, 1304, 1316, 1319, 1326, 1330, 1357, 1358, 1361, 1378, 1380, 1380, 1386, 1389, 1395, 1396, 1400, 1406, 1414, 1430, 1449, 1471, 1480, 1484, 1485, 1486, 1486, 1490, 1493, 1494, 1502, 1507, 1508, 1512, 1516, 1519, 2959, 2981, 3020, 3020, 3024, 3024, 3027, 3027, 3028, 3040, 3045, 3058, 3058, 3066, 3073, 3074, 3077, 3078, 3079, 3080, 3080, 3081, 3089, 3091, 3096, 3109, 3133, 3151, 3577, 3578
Zero-point energy: 1224.3 kJ/mol
Entropy at 298.15 K (vibrations below 60 cm^-1 counted as 60): 661.0 J/(mol K)
Rotational constants (GHz): 0.440, 0.118, 0.108

CO[C@@]12CCCC[C@@H]1C[C@H](S(=O)(=O)N[C@@H]1CCCCNCC1)S2, C16H30N2O3S2

Frequencies (harmonic, cm-1): 15, 31, 45, 53, 72, 107, 114, 135, 138, 155, 180, 194, 212, 216, 219, 240, 253, 271, 287, 296, 301, 308, 338, 360, 370, 392, 404, 428, 439, 447, 471, 477, 482, 494, 532, 538, 566, 575, 583, 597, 660, 695, 718, 790, 792, 795, 832, 837, 846, 858, 876, 884, 901, 915, 927, 946, 970, 983, 1007, 1014, 1019, 1035, 1040, 1048, 1081, 1082, 1104, 1106, 1121, 1131, 1141, 1143, 1156, 1158, 1162, 1169, 1183, 1185, 1194, 1200, 1213, 1240, 1245, 1262, 1264, 1280, 1286, 1296, 1307, 1309, 1322, 1325, 1338, 1343, 1350, 1362, 1376, 1377, 1379, 1381, 1390, 1395, 1395, 1398, 1403, 1409, 1426, 1464, 1470, 1480, 1485, 1486, 1487, 1489, 1491, 1492, 1495, 1501, 1503, 1508, 1510, 1519, 1522, 2939, 3008, 3008, 3017, 3021, 3025, 3026, 3037, 3041, 3042, 3044, 3048, 3061, 3069, 3072, 3073, 3077, 3078, 3080, 3085, 3087, 3091, 3091, 3099, 3103, 3111, 3132, 3144, 3558, 3570
Zero-point energy: 1225.3 kJ/mol
Entropy at 298.15 K (vibrations below 60 cm^-1 counted as 60): 652.2 J/(mol K)
Rotational constants (GHz): 0.328, 0.178, 0.143

CO[C@@]12CCCC[C@H]1C[C@@H](S(=O)(=O)N[C@@H]1CCCCNCC1)S2, C16H30N2O3S2

Frequencies (harmonic, cm-1): 28, 30, 44, 54, 60, 101, 118, 124, 145, 151, 162, 193, 204, 225, 245, 248, 254, 258, 268, 280, 304, 315, 330, 351, 372, 375, 397, 424, 430, 442, 456, 474, 476, 482, 499, 521, 548, 581, 601, 607, 680, 689, 704, 745, 813, 817, 824, 842, 858, 859, 870, 899, 905, 916, 931, 956, 971, 980, 1006, 1020, 1024, 1038, 1048, 1070, 1078, 1095, 1098, 1112, 1120, 1125, 1134, 1147, 1151, 1162, 1164, 1176, 1182, 1187, 1197, 1199, 1229, 1232, 1250, 1255, 1262, 1280, 1284, 1287, 1298, 1318, 1328, 1333, 1337, 1357, 1361, 1368, 1374, 1375, 1382, 1382, 1390, 1393, 1394, 1403, 1407, 1413, 1425, 1459, 1470, 1475, 1481, 1484, 1485, 1488, 1490, 1493, 1494, 1497, 1503, 1504, 1508, 1511, 1520, 2953, 3001, 3010, 3012, 3019, 3019, 3022, 3025, 3036, 3042, 3046, 3052, 3061, 3064, 3067, 3068, 3070, 3072, 3075, 3076, 3080, 3088, 3090, 3094, 3097, 3100, 3128, 3136, 3570, 3583
Zero-point energy: 1224.4 kJ/mol
Entropy at 298.15 K (vibrations below 60 cm^-1 counted as 60): 657.9 J/(mol K)
Rotational constants (GHz): 0.371, 0.145, 0.116

C=Cc1cc(C=O)on1, C6H5NO2

Frequencies (harmonic, cm-1): 93, 127, 132, 181, 255, 324, 439, 517, 584, 635, 651, 760, 780, 840, 947, 965, 1007, 1010, 1017, 1025, 1044, 1160, 1270, 1314, 1413, 1422, 1469, 1506, 1630, 1693, 1756, 2990, 3158, 3194, 3254, 3287
Zero-point energy: 262.3 kJ/mol
Entropy at 298.15 K (vibrations below 60 cm^-1 counted as 60): 369.3 J/(mol K)
Rotational constants (GHz): 4.047, 1.024, 0.817